## Enthalpies of homolysis (computed, gas phase, 298.15 K, machine-learned potential, ±0.02 eV)

### CN(C)CNC(=O)C(N)O

{"bond": "N-H", "radicals_formed": "CN(C)C[N]C(=O)C(N)O + hydrogen atom, [H]", "enthalpy_of_homolysis_ev": 4.802}
{"bond": "O-H", "radicals_formed": "CN(C)CNC(=O)C(N)[O] + hydrogen atom, [H]", "enthalpy_of_homolysis_ev": 4.690}
{"bond": "C-N", "radicals_formed": "CN(C)C[NH] + NC(O)[C]=O", "enthalpy_of_homolysis_ev": 4.512}
{"bond": "N-H", "radicals_formed": "CN(C)CNC(=O)C([NH])O + hydrogen atom, [H]", "enthalpy_of_homolysis_ev": 4.427}
{"bond": "C-N", "radicals_formed": "[CH2]N(C)C + [NH]C(=O)C(N)O", "enthalpy_of_homolysis_ev": 4.108}
{"bond": "C-H", "radicals_formed": "[CH2]N(C)CNC(=O)C(N)O + hydrogen atom, [H]", "enthalpy_of_homolysis_ev": 4.012}
{"bond": "C-H", "radicals_formed": "CN(C)[CH]NC(=O)C(N)O + hydrogen atom, [H]", "enthalpy_of_homolysis_ev": 4.009}
{"bond": "C-C", "radicals_formed": "CN(C)CN[C]=O + N[CH]O", "enthalpy_of_homolysis_ev": 3.784}
{"bond": "C-O", "radicals_formed": "CN(C)CNC(=O)[CH]N + hydroxyl radical, [OH]", "enthalpy_of_homolysis_ev": 3.753}
{"bond": "C-H", "radicals_formed": "CN(C)CNC(=O)[C](N)O + hydrogen atom, [H]", "enthalpy_of_homolysis_ev": 3.696}
{"bond": "C-N", "radicals_formed": "methyl radical, [CH3] + C[N]CNC(=O)C(N)O", "enthalpy_of_homolysis_ev": 3.479}
{"bond": "C-N", "radicals_formed": "CN(C)CNC(=O)[CH]O + amino radical, [NH2]", "enthalpy_of_homolysis_ev": 3.476}
{"bond": "C-N", "radicals_formed": "C[N]C + [CH2]NC(=O)C(N)O", "enthalpy_of_homolysis_ev": 3.287}

### CN(C)CNC(=O)C(N)S

{"bond": "N-H", "radicals_formed": "CN(C)C[N]C(=O)C(N)S + hydrogen atom, [H]", "enthalpy_of_homolysis_ev": 4.747}
{"bond": "N-H", "radicals_formed": "CN(C)CNC(=O)C([NH])S + hydrogen atom, [H]", "enthalpy_of_homolysis_ev": 4.398}
{"bond": "C-N", "radicals_formed": "CN(C)C[NH] + NC(S)[C]=O", "enthalpy_of_homolysis_ev": 4.320}
{"bond": "C-N", "radicals_formed": "[CH2]N(C)C + [NH]C(=O)C(N)S", "enthalpy_of_homolysis_ev": 4.026}
{"bond": "C-H", "radicals_formed": "[CH2]N(C)CNC(=O)C(N)S + hydrogen atom, [H]", "enthalpy_of_homolysis_ev": 4.025}
{"bond": "C-H", "radicals_formed": "CN(C)[CH]NC(=O)C(N)S + hydrogen atom, [H]", "enthalpy_of_homolysis_ev": 3.970}
{"bond": "S-H", "radicals_formed": "CN(C)CNC(=O)C(N)[S] + hydrogen atom, [H]", "enthalpy_of_homolysis_ev": 3.858}
{"bond": "C-H", "radicals_formed": "CN(C)CNC(=O)[C](N)S + hydrogen atom, [H]", "enthalpy_of_homolysis_ev": 3.592}
{"bond": "C-N", "radicals_formed": "methyl radical, [CH3] + C[N]CNC(=O)C(N)S", "enthalpy_of_homolysis_ev": 3.452}
{"bond": "C-C", "radicals_formed": "CN(C)CN[C]=O + N[CH]S", "enthalpy_of_homolysis_ev": 3.387}
{"bond": "C-N", "radicals_formed": "CN(C)CNC(=O)[CH]S + amino radical, [NH2]", "enthalpy_of_homolysis_ev": 3.314}
{"bond": "C-N", "radicals_formed": "C[N]C + [CH2]NC(=O)C(N)S", "enthalpy_of_homolysis_ev": 3.248}
{"bond": "C-S", "radicals_formed": "CN(C)CNC(=O)[CH]N + sulfanyl radical, [SH]", "enthalpy_of_homolysis_ev": 2.535}

### CN(C)CNC(=O)C(N)c1cccs1

{"bond": "C-H", "radicals_formed": "CN(C)CNC(=O)C(N)c1cc[c]s1 + hydrogen atom, [H]", "enthalpy_of_homolysis_ev": 5.102}
{"bond": "C-H", "radicals_formed": "CN(C)CNC(=O)C(N)c1[c]ccs1 + hydrogen atom, [H]", "enthalpy_of_homolysis_ev": 5.005}
{"bond": "C-H", "radicals_formed": "CN(C)CNC(=O)C(N)c1c[c]cs1 + hydrogen atom, [H]", "enthalpy_of_homolysis_ev": 5.001}
{"bond": "N-H", "radicals_formed": "CN(C)C[N]C(=O)C(N)c1cccs1 + hydrogen atom, [H]", "enthalpy_of_homolysis_ev": 4.706}
{"bond": "N-H", "radicals_formed": "CN(C)CNC(=O)C([NH])c1cccs1 + hydrogen atom, [H]", "enthalpy_of_homolysis_ev": 4.386}
{"bond": "C-N", "radicals_formed": "CN(C)C[NH] + NC([C]=O)c1cccs1", "enthalpy_of_homolysis_ev": 4.352}
{"bond": "C-H", "radicals_formed": "[CH2]N(C)CNC(=O)C(N)c1cccs1 + hydrogen atom, [H]", "enthalpy_of_homolysis_ev": 4.067}
{"bond": "C-H", "radicals_formed": "CN(C)[CH]NC(=O)C(N)c1cccs1 + hydrogen atom, [H]", "enthalpy_of_homolysis_ev": 4.045}
{"bond": "C-N", "radicals_formed": "[CH2]N(C)C + [NH]C(=O)C(N)c1cccs1", "enthalpy_of_homolysis_ev": 3.999}
{"bond": "C-C", "radicals_formed": "CN(C)CNC(=O)[CH]N + [c]1cccs1", "enthalpy_of_homolysis_ev": 3.969}
{"bond": "C-N", "radicals_formed": "methyl radical, [CH3] + C[N]CNC(=O)C(N)c1cccs1", "enthalpy_of_homolysis_ev": 3.484}
{"bond": "C-N", "radicals_formed": "C[N]C + [CH2]NC(=O)C(N)c1cccs1", "enthalpy_of_homolysis_ev": 3.291}
{"bond": "C-H", "radicals_formed": "CN(C)CNC(=O)[C](N)c1cccs1 + hydrogen atom, [H]", "enthalpy_of_homolysis_ev": 3.246}
{"bond": "C-N", "radicals_formed": "CN(C)CNC(=O)[CH]c1cccs1 + amino radical, [NH2]", "enthalpy_of_homolysis_ev": 3.152}
{"bond": "C-C", "radicals_formed": "CN(C)CN[C]=O + N[CH]c1cccs1", "enthalpy_of_homolysis_ev": 2.958}

### CNC(=O)C(N)B(O)O

{"bond": "B-O", "radicals_formed": "CNC(=O)C(N)[B]O + hydroxyl radical, [OH]", "enthalpy_of_homolysis_ev": 6.845}
{"bond": "O-H", "radicals_formed": "CNC(=O)C(N)B([O])O + hydrogen atom, [H]", "enthalpy_of_homolysis_ev": 5.418}
{"bond": "N-H", "radicals_formed": "C[N]C(=O)C(N)B(O)O + hydrogen atom, [H]", "enthalpy_of_homolysis_ev": 4.836}
{"bond": "C-N", "radicals_formed": "C[NH] + NC([C]=O)B(O)O", "enthalpy_of_homolysis_ev": 4.447}
{"bond": "C-N", "radicals_formed": "methyl radical, [CH3] + [NH]C(=O)C(N)B(O)O", "enthalpy_of_homolysis_ev": 4.293}
{"bond": "N-H", "radicals_formed": "CNC(=O)C([NH])B(O)O + hydrogen atom, [H]", "enthalpy_of_homolysis_ev": 4.267}
{"bond": "C-H", "radicals_formed": "[CH2]NC(=O)C(N)B(O)O + hydrogen atom, [H]", "enthalpy_of_homolysis_ev": 4.054}
{"bond": "C-B", "radicals_formed": "CNC(=O)[CH]N + O[B]O", "enthalpy_of_homolysis_ev": 4.031}
{"bond": "C-N", "radicals_formed": "CNC(=O)[CH]B(O)O + amino radical, [NH2]", "enthalpy_of_homolysis_ev": 3.605}
{"bond": "C-H", "radicals_formed": "CNC(=O)[C](N)B(O)O + hydrogen atom, [H]", "enthalpy_of_homolysis_ev": 3.425}
{"bond": "C-C", "radicals_formed": "CN[C]=O + N[CH]B(O)O", "enthalpy_of_homolysis_ev": 3.396}

### CNC(=O)C(N)C(=O)O

{"bond": "C-O", "radicals_formed": "CNC(=O)C(N)[C]=O + hydroxyl radical, [OH]", "enthalpy_of_homolysis_ev": 4.975}
{"bond": "O-H", "radicals_formed": "CNC(=O)C(N)C([O])=O + hydrogen atom, [H]", "enthalpy_of_homolysis_ev": 4.973}
{"bond": "N-H", "radicals_formed": "C[N]C(=O)C(N)C(=O)O + hydrogen atom, [H]", "enthalpy_of_homolysis_ev": 4.822}
{"bond": "C-N", "radicals_formed": "C[NH] + NC([C]=O)C(=O)O", "enthalpy_of_homolysis_ev": 4.531}
{"bond": "N-H", "radicals_formed": "CNC(=O)C([NH])C(=O)O + hydrogen atom, [H]", "enthalpy_of_homolysis_ev": 4.392}
{"bond": "C-N", "radicals_formed": "methyl radical, [CH3] + [NH]C(=O)C(N)C(=O)O", "enthalpy_of_homolysis_ev": 4.278}
{"bond": "C-H", "radicals_formed": "[CH2]NC(=O)C(N)C(=O)O + hydrogen atom, [H]", "enthalpy_of_homolysis_ev": 4.078}
{"bond": "C-N", "radicals_formed": "CNC(=O)[CH]C(=O)O + amino radical, [NH2]", "enthalpy_of_homolysis_ev": 3.617}
{"bond": "C-C", "radicals_formed": "CNC(=O)[CH]N + O=[C]O", "enthalpy_of_homolysis_ev": 3.456}
{"bond": "C-H", "radicals_formed": "CNC(=O)[C](N)C(=O)O + hydrogen atom, [H]", "enthalpy_of_homolysis_ev": 3.262}
{"bond": "C-C", "radicals_formed": "CN[C]=O + N[CH]C(=O)O", "enthalpy_of_homolysis_ev": 3.165}

### CNC(=O)C(N)C(C)C

{"bond": "N-H", "radicals_formed": "C[N]C(=O)C(N)C(C)C + hydrogen atom, [H]", "enthalpy_of_homolysis_ev": 4.717}
{"bond": "C-H", "radicals_formed": "[CH2]C(C)C(N)C(=O)NC + hydrogen atom, [H]", "enthalpy_of_homolysis_ev": 4.382}
{"bond": "N-H", "radicals_formed": "CNC(=O)C([NH])C(C)C + hydrogen atom, [H]", "enthalpy_of_homolysis_ev": 4.340}
{"bond": "C-N", "radicals_formed": "C[NH] + CC(C)C(N)[C]=O", "enthalpy_of_homolysis_ev": 4.248}
{"bond": "C-N", "radicals_formed": "methyl radical, [CH3] + CC(C)C(N)C([NH])=O", "enthalpy_of_homolysis_ev": 4.188}
{"bond": "C-H", "radicals_formed": "CNC(=O)C(N)[C](C)C + hydrogen atom, [H]", "enthalpy_of_homolysis_ev": 4.186}
{"bond": "C-H", "radicals_formed": "[CH2]NC(=O)C(N)C(C)C + hydrogen atom, [H]", "enthalpy_of_homolysis_ev": 4.035}
{"bond": "C-C", "radicals_formed": "C[CH]C(N)C(=O)NC + methyl radical, [CH3]", "enthalpy_of_homolysis_ev": 3.816}
{"bond": "C-H", "radicals_formed": "CNC(=O)[C](N)C(C)C + hydrogen atom, [H]", "enthalpy_of_homolysis_ev": 3.739}
{"bond": "C-C", "radicals_formed": "CN[C]=O + CC(C)[CH]N", "enthalpy_of_homolysis_ev": 3.604}
{"bond": "C-N", "radicals_formed": "CNC(=O)[CH]C(C)C + amino radical, [NH2]", "enthalpy_of_homolysis_ev": 3.600}
{"bond": "C-C", "radicals_formed": "CNC(=O)[CH]N + isopropyl radical, C[CH]C", "enthalpy_of_homolysis_ev": 3.136}

### CNC(=O)C(N)C(F)(F)F

{"bond": "C-F", "radicals_formed": "CNC(=O)C(N)[C](F)F + fluorine atom, [F]", "enthalpy_of_homolysis_ev": 5.453}
{"bond": "N-H", "radicals_formed": "C[N]C(=O)C(N)C(F)(F)F + hydrogen atom, [H]", "enthalpy_of_homolysis_ev": 4.705}
{"bond": "N-H", "radicals_formed": "CNC(=O)C([NH])C(F)(F)F + hydrogen atom, [H]", "enthalpy_of_homolysis_ev": 4.453}
{"bond": "C-N", "radicals_formed": "C[NH] + NC([C]=O)C(F)(F)F", "enthalpy_of_homolysis_ev": 4.308}
{"bond": "C-N", "radicals_formed": "methyl radical, [CH3] + [NH]C(=O)C(N)C(F)(F)F", "enthalpy_of_homolysis_ev": 4.220}
{"bond": "C-H", "radicals_formed": "[CH2]NC(=O)C(N)C(F)(F)F + hydrogen atom, [H]", "enthalpy_of_homolysis_ev": 4.058}
{"bond": "C-N", "radicals_formed": "CNC(=O)[CH]C(F)(F)F + amino radical, [NH2]", "enthalpy_of_homolysis_ev": 3.733}
{"bond": "C-H", "radicals_formed": "CNC(=O)[C](N)C(F)(F)F + hydrogen atom, [H]", "enthalpy_of_homolysis_ev": 3.589}
{"bond": "C-C", "radicals_formed": "CNC(=O)[CH]N + F[C](F)F", "enthalpy_of_homolysis_ev": 3.496}
{"bond": "C-C", "radicals_formed": "CN[C]=O + N[CH]C(F)(F)F", "enthalpy_of_homolysis_ev": 3.407}

### CNC(=O)C(N)C(F)F

{"bond": "C-F", "radicals_formed": "CNC(=O)C(N)[CH]F + fluorine atom, [F]", "enthalpy_of_homolysis_ev": 5.319}
{"bond": "N-H", "radicals_formed": "C[N]C(=O)C(N)C(F)F + hydrogen atom, [H]", "enthalpy_of_homolysis_ev": 4.809}
{"bond": "C-H", "radicals_formed": "CNC(=O)C(N)[C](F)F + hydrogen atom, [H]", "enthalpy_of_homolysis_ev": 4.526}
{"bond": "N-H", "radicals_formed": "CNC(=O)C([NH])C(F)F + hydrogen atom, [H]", "enthalpy_of_homolysis_ev": 4.447}
{"bond": "C-N", "radicals_formed": "C[NH] + NC([C]=O)C(F)F", "enthalpy_of_homolysis_ev": 4.411}
{"bond": "C-N", "radicals_formed": "methyl radical, [CH3] + [NH]C(=O)C(N)C(F)F", "enthalpy_of_homolysis_ev": 4.315}
{"bond": "C-H", "radicals_formed": "[CH2]NC(=O)C(N)C(F)F + hydrogen atom, [H]", "enthalpy_of_homolysis_ev": 4.058}
{"bond": "C-N", "radicals_formed": "CNC(=O)[CH]C(F)F + amino radical, [NH2]", "enthalpy_of_homolysis_ev": 3.793}
{"bond": "C-H", "radicals_formed": "CNC(=O)[C](N)C(F)F + hydrogen atom, [H]", "enthalpy_of_homolysis_ev": 3.730}
{"bond": "C-C", "radicals_formed": "CN[C]=O + N[CH]C(F)F", "enthalpy_of_homolysis_ev": 3.606}
{"bond": "C-C", "radicals_formed": "CNC(=O)[CH]N + F[CH]F", "enthalpy_of_homolysis_ev": 3.476}